Bond dissociation enthalpy by substituent, calculated (gas phase, 298.15 K, ±1.9 kJ/mol)

substituent: molecule, product, bond dissociation enthalpy (kJ/mol)
methylthio: CSCC#CCCN, [CH2]SC + [C]#CCCN, 486
mercapto: NCCC#CCS, [C]#CCCN + [CH2]S, 487
bromo: NCCC#CCBr, [C]#CCCN + [CH2]Br, 510
ethyl: CCCC#CCCN, [CH2]CC + [C]#CCCN, 520
methylsulfonyl: CS(=O)(=O)CC#CCCN, [CH2]S(C)(=O)=O + [C]#CCCN, 534